Molecules in contact (calculated, gas phase, best geometry found, against the relaxed molecules far apart, machine-learned potential, ±0.4 kJ/mol)

{"pair": "methane (C) with ethylene glycol (OCCO)", "energy_gained_on_contact_kj_per_mol": 6.2, "closest_contact": "H···H 2.36 Å"}
{"pair": "CC[C@@H](Cl)C#N with chloromethane (CCl)", "energy_gained_on_contact_kj_per_mol": 19.8, "closest_contact": "N···H 2.50 Å"}
{"pair": "N=C=NCCF with hydrogen cyanide (C#N)", "energy_gained_on_contact_kj_per_mol": 21.3, "closest_contact": "N···H 2.36 Å"}
{"pair": "C=C/C=C/Cl with acetamide (CC(N)=O)", "energy_gained_on_contact_kj_per_mol": 23.4, "closest_contact": "H···O 2.41 Å"}
{"pair": "acetone (CC(C)=O) with hydrogen cyanide (C#N)", "energy_gained_on_contact_kj_per_mol": 25.7, "closest_contact": "O···H 2.01 Å"}
{"pair": "C[C@@H]1C=COC1 with pyrrole (c1cc[nH]c1)", "energy_gained_on_contact_kj_per_mol": 28.0, "closest_contact": "O···H 1.99 Å"}